Computed conformers (gas phase, atoms numbered as in the SMILES, hydrogens last, ±0.4 kJ/mol)

CCO[C@]12NCN[C@]13[C@@H](S)CC[C@@H]3[C@H](C(N)=O)N2:

conformer: shape | relative energy (kJ/mol)
1: C1-C2-O3-C4 173°; C2-O3-C4-N5 -67°; C8-C9-S10-H29 -45°; C13-C14-C15-N16 -107°; C14-C15-N16-H36 12° | 0.00
2: C1-C2-O3-C4 174°; C2-O3-C4-N5 -67°; C8-C9-S10-H29 158°; C13-C14-C15-N16 -106°; C14-C15-N16-H36 172° | 4.39
3: C1-C2-O3-C4 -109°; C2-O3-C4-N5 -66°; C8-C9-S10-H29 60°; C13-C14-C15-N16 -108°; C14-C15-N16-H36 173° | 4.89
4: C1-C2-O3-C4 -179°; C2-O3-C4-N5 38°; C8-C9-S10-H29 38°; C13-C14-C15-N16 -103°; C14-C15-N16-H36 8° | 6.56
5: C1-C2-O3-C4 -103°; C2-O3-C4-N5 -63°; C8-C9-S10-H29 47°; C13-C14-C15-N16 -105°; C14-C15-N16-H36 172° | 8.22

CC(=O)Nc1ccc2ccc(C(C)=O)nc2c1:

1: C1-C2-N4-C5 -179°; C2-N4-C5-C6 0°; C10-C11-C12-C13 -180° | 0.00
2: C1-C2-N4-C5 179°; C2-N4-C5-C6 -179°; C10-C11-C12-C13 180° | 1.28
3: C1-C2-N4-C5 1°; C2-N4-C5-C6 -144°; C10-C11-C12-C13 -180° | 10.85
4: C1-C2-N4-C5 0°; C2-N4-C5-C6 -179°; C10-C11-C12-C13 180° | 13.45
5: C1-C2-N4-C5 -1°; C2-N4-C5-C6 0°; C10-C11-C12-C13 -180° | 18.25

CC[C@@H]1CC[C@H](N)CC1:

1: C1-C2-C3-C4 -174°; C5-C6-N7-H21 60°; C2 on C3 axial; N7 on C6 equatorial | 0.00
2: C1-C2-C3-C4 -63°; C5-C6-N7-H21 -179°; C2 on C3 axial; N7 on C6 equatorial | 1.14
3: C1-C2-C3-C4 64°; C5-C6-N7-H21 61°; C2 on C3 axial; N7 on C6 equatorial | 16.35
4: C1-C2-C3-C4 65°; C5-C6-N7-H21 -62°; C2 on C3 axial; N7 on C6 equatorial | 17.51
5: C1-C2-C3-C4 -58°; C5-C6-N7-H21 -173° | 18.01

CC[C@@H]1CC[C@@H](N)CC1:

1: C1-C2-C3-C4 -174°; C5-C6-N7-H21 -61°; C2 on C3 equatorial; N7 on C6 equatorial | 0.00
2: C1-C2-C3-C4 -63°; C5-C6-N7-H21 -56°; C2 on C3 equatorial; N7 on C6 equatorial | 1.06
3: C1-C2-C3-C4 -63°; C5-C6-N7-H21 63°; C2 on C3 equatorial; N7 on C6 equatorial | 1.06
4: C1-C2-C3-C4 63°; C5-C6-N7-H21 180°; C2 on C3 equatorial; N7 on C6 equatorial | 4.70
5: C1-C2-C3-C4 -59°; C5-C6-N7-H21 -53° | 24.49